Reaction enthalpies from bond strengths, computed (gas phase, 298.15 K, bond dissociation enthalpies in kcal/mol, from a machine-learned potential, ±0.5 kcal/mol):

CC(CS(C)(=O)=O)C1CC1 + Cl (hydrogen chloride) → CC(Cl)CS(C)(=O)=O + C1CC1 (cyclopropane)
Broken: C-C in CC(CS(C)(=O)=O)C1CC1 95.6, Cl-H in Cl (hydrogen chloride) 103.0
Formed: C-Cl in CC(Cl)CS(C)(=O)=O 81.8, C-H in C1CC1 (cyclopropane) 108.7
ΔH = 198.6 - 190.5 = 8.1 kcal/mol